Bond dissociation enthalpy by substituent (calculated, isolated molecules, 298.15 K, ±0.4 kcal/mol):

substituent	molecule	product	bond dissociation enthalpy (kcal/mol)
carboxy	NCC(=O)C(=O)O	N[CH]C(=O)C(=O)O + [H]	69.9
chloromethyl	NCC(=O)CCl	N[CH]C(=O)CCl + [H]	73.8
H	NCC=O	N[CH]C=O + [H]	74.9
2-oxopropyl	CC(=O)CC(=O)CN	CC(=O)CC(=O)[CH]N + [H]	75.4
phenyl	NCC(=O)c1ccccc1	N[CH]C(=O)c1ccccc1 + [H]	75.8
allyl	C=CCC(=O)CN	C=CCC(=O)[CH]N + [H]	76.2
cyclopropyl	NCC(=O)C1CC1	N[CH]C(=O)C1CC1 + [H]	76.7
bromo	NCC(=O)Br	N[CH]C(=O)Br + [H]	78.1
chloro	NCC(=O)Cl	N[CH]C(=O)Cl + [H]	78.1
methylthio	CSC(=O)CN	CSC(=O)[CH]N + [H]	78.3
methoxy	COC(=O)CN	COC(=O)[CH]N + [H]	80.9
phenoxy	NCC(=O)Oc1ccccc1	N[CH]C(=O)Oc1ccccc1 + [H]	81.8
amino	NCC(N)=O	N[CH]C(N)=O + [H]	82.7